**Bond dissociation enthalpies, calculated (gas phase, 298.15 K, some bonds left out, ±2 kJ/mol)**

CC(C)Nc1ncon1

bond,radicals formed,bond dissociation enthalpy (kJ/mol)
C-N,C[CH]C + [NH]c1ncon1,344.5
C-C,[CH3] + C[CH]Nc1ncon1,350.2
C-H,C[C](C)Nc1ncon1 + [H],392.5
N-H,CC(C)[N]c1ncon1 + [H],401.5
C-H,[CH2]C(C)Nc1ncon1 + [H],429.8
C-N,CC(C)[NH] + [c]1ncon1,475.4
C-H,CC(C)Nc1n[c]on1 + [H],494.4

CC(C)OC1(F)CO1

bond,radicals formed,bond dissociation enthalpy (kJ/mol)
C-C,[CH3] + C[CH]OC1(F)CO1,374.7
C-H,C[C](C)OC1(F)CO1 + [H],410.0
C-O,CC(C)[O] + F[C]1CO1,428.4
C-H,[CH2]C(C)OC1(F)CO1 + [H],431.3
C-H,CC(C)OC1(F)[CH]O1 + [H],438.2
C-F,CC(C)O[C]1CO1 + [F],515.6

CC(C)ONC1CCC1

bond,radicals formed,bond dissociation enthalpy (kJ/mol)
N-O,CC(C)[O] + [NH]C1CCC1,236.9
C-O,C[CH]C + [O]NC1CCC1,239.9
C-N,CC(C)O[NH] + [CH]1CCC1,299.5
N-H,CC(C)O[N]C1CCC1 + [H],334.4
C-C,[CH3] + C[CH]ONC1CCC1,367.6
C-H,CC(C)ON[C]1CCC1 + [H],401.2
C-H,C[C](C)ONC1CCC1 + [H],402.5
C-H,CC(C)ONC1C[CH]C1 + [H],419.9
C-H,CC(C)ONC1[CH]CC1 + [H],423.5
C-H,[CH2]C(C)ONC1CCC1 + [H],429.8

CC(C)Oc1nncs1

bond,radicals formed,bond dissociation enthalpy (kJ/mol)
C-O,C[CH]C + [O]c1nncs1,283.5
C-C,[CH3] + C[CH]Oc1nncs1,379.1
C-H,C[C](C)Oc1nncs1 + [H],416.8
C-H,[CH2]C(C)Oc1nncs1 + [H],431.9
C-O,CC(C)[O] + [c]1nncs1,449.6
C-H,CC(C)Oc1nn[c]s1 + [H],472.2

CC(C)SC1CN1

bond,radicals formed,bond dissociation enthalpy (kJ/mol)
C-S,C[CH]C + [S]C1CN1,291.6
C-S,CC(C)[S] + [CH]1CN1,340.2
C-C,[CH3] + C[CH]SC1CN1,349.9
C-H,C[C](C)SC1CN1 + [H],386.7
N-H,CC(C)SC1C[N]1 + [H],396.5
C-H,CC(C)S[C]1CN1 + [H],416.0
C-H,[CH2]C(C)SC1CN1 + [H],419.3
C-H,CC(C)SC1[CH]N1 + [H],438.4

CC(C)Sc1nnsn1

bond,radicals formed,bond dissociation enthalpy (kJ/mol)
C-S,C[CH]C + [S]c1nnsn1,310.1
C-C,[CH3] + C[CH]Sc1nnsn1,352.7
C-S,CC(C)[S] + [c]1nnsn1,389.7
C-H,C[C](C)Sc1nnsn1 + [H],399.0
C-H,[CH2]C(C)Sc1nnsn1 + [H],421.8

CC(C)c1cc(F)cs1

bond,radicals formed,bond dissociation enthalpy (kJ/mol)
C-C,[CH3] + C[CH]c1cc(F)cs1,307.8
C-H,[CH2]C(C)c1cc(F)cs1 + [H],426.3
C-C,C[CH]C + Fc1c[c]sc1,446.5
C-H,CC(C)c1[c]c(F)cs1 + [H],489.0
C-H,CC(C)c1cc(F)[c]s1 + [H],501.8
C-F,CC(C)c1c[c]cs1 + [F],525.3

CC(C)c1ccnnc1

bond,radicals formed,bond dissociation enthalpy (kJ/mol)
C-C,[CH3] + C[CH]c1ccnnc1,322.6
C-H,C[C](C)c1ccnnc1 + [H],361.3
C-C,C[CH]C + [c]1ccnnc1,420.6
C-H,[CH2]C(C)c1ccnnc1 + [H],426.0
C-H,CC(C)c1[c]nncc1 + [H],449.2
C-H,CC(C)c1c[c]nnc1 + [H],454.3
C-H,CC(C)c1[c]cnnc1 + [H],463.0